Bond strengths (calculated, isolated molecules, 298.15 K, some bonds left out, ±2 kJ/mol)

**COCOC(=O)C(O)O**

bond: radicals formed | bond dissociation enthalpy (kJ/mol)
O-H: COCOC(=O)C([O])O + [H] (hydrogen atom) | 446.7
C-H: CO[CH]OC(=O)C(O)O + [H] (hydrogen atom) | 411.8
C-H: [CH2]OCOC(=O)C(O)O + [H] (hydrogen atom) | 411.2
C-O: COC[O] + O=[C]C(O)O | 409.6
C-O: C[O] (methoxy radical) + [CH2]OC(=O)C(O)O | 373.7
C-C: COCO[C]=O + O[CH]O | 372.8
C-O: COCOC(=O)[CH]O + [OH] (hydroxyl radical) | 353.1
C-H: COCOC(=O)[C](O)O + [H] (hydrogen atom) | 349.9
C-O: [CH3] (methyl radical) + [O]COC(=O)C(O)O | 349.2

**COCOC(=O)C(O)OC**

O-H: COCOC(=O)C([O])OC + [H] (hydrogen atom) | 461.8
C-O: COC[O] + COC(O)[C]=O | 413.0
C-H: [CH2]OCOC(=O)C(O)OC + [H] (hydrogen atom) | 411.7
C-H: CO[CH]OC(=O)C(O)OC + [H] (hydrogen atom) | 411.4
C-H: [CH2]OC(O)C(=O)OCOC + [H] (hydrogen atom) | 411.0
C-O: CO[CH]C(=O)OCOC + [OH] (hydroxyl radical) | 380.0
C-O: C[O] (methoxy radical) + [CH2]OC(=O)C(O)OC | 373.9
C-C: COCO[C]=O + CO[CH]O | 366.5
C-O: COCOC(=O)C([O])O + [CH3] (methyl radical) | 356.1
C-H: COCOC(=O)[C](O)OC + [H] (hydrogen atom) | 354.6
C-O: [CH3] (methyl radical) + COC(O)C(=O)OC[O] | 347.9
C-O: COCOC(=O)[CH]O + C[O] (methoxy radical) | 316.5

**COCOC(=O)C(O)S**

O-H: COCOC(=O)C([O])S + [H] (hydrogen atom) | 449.1
C-H: [CH2]OCOC(=O)C(O)S + [H] (hydrogen atom) | 412.7
C-H: CO[CH]OC(=O)C(O)S + [H] (hydrogen atom) | 410.8
C-O: COC[O] + O=[C]C(O)S | 409.5
C-O: C[O] (methoxy radical) + [CH2]OC(=O)C(O)S | 374.2
S-H: COCOC(=O)C(O)[S] + [H] (hydrogen atom) | 367.0
C-C: COCO[C]=O + O[CH]S | 351.4
C-O: [CH3] (methyl radical) + [O]COC(=O)C(O)S | 348.5
C-H: COCOC(=O)[C](O)S + [H] (hydrogen atom) | 339.8
C-O: COCOC(=O)[CH]S + [OH] (hydroxyl radical) | 336.6
C-S: COCOC(=O)[CH]O + [SH] (sulfanyl radical) | 246.2

**COCOC(=O)C(O)SC**

O-H: COCOC(=O)C([O])SC + [H] (hydrogen atom) | 439.5
C-H: CO[CH]OC(=O)C(O)SC + [H] (hydrogen atom) | 413.4
C-H: [CH2]OCOC(=O)C(O)SC + [H] (hydrogen atom) | 412.1
C-O: COC[O] + CSC(O)[C]=O | 410.2
C-H: [CH2]SC(O)C(=O)OCOC + [H] (hydrogen atom) | 398.0
C-O: C[O] (methoxy radical) + [CH2]OC(=O)C(O)SC | 374.3
C-O: [CH2]OC + CSC(O)C([O])=O | 363.0
C-C: COCO[C]=O + CS[CH]O | 354.1
C-O: [CH3] (methyl radical) + CSC(O)C(=O)OC[O] | 351.6
C-H: COCOC(=O)[C](O)SC + [H] (hydrogen atom) | 345.8
C-O: COCOC(=O)[CH]SC + [OH] (hydroxyl radical) | 341.7
C-S: COCOC(=O)C(O)[S] + [CH3] (methyl radical) | 314.4
C-S: COCOC(=O)[CH]O + C[S] | 242.9

**COCOC(=O)C(O)c1ccccc1**

C-H: COCOC(=O)C(O)c1[c]cccc1 + [H] (hydrogen atom) | 473.2
C-H: COCOC(=O)C(O)c1cc[c]cc1 + [H] (hydrogen atom) | 472.6
C-H: COCOC(=O)C(O)c1c[c]ccc1 + [H] (hydrogen atom) | 471.7
O-H: COCOC(=O)C([O])c1ccccc1 + [H] (hydrogen atom) | 463.8
C-O: COC[O] + O=[C]C(O)c1ccccc1 | 417.3
C-H: CO[CH]OC(=O)C(O)c1ccccc1 + [H] (hydrogen atom) | 415.1
C-H: [CH2]OCOC(=O)C(O)c1ccccc1 + [H] (hydrogen atom) | 413.8
C-O: C[O] (methoxy radical) + [CH2]OC(=O)C(O)c1ccccc1 | 379.3
C-C: COCOC(=O)[CH]O + [c]1ccccc1 (phenyl radical) | 370.4
C-O: [CH3] (methyl radical) + [O]COC(=O)C(O)c1ccccc1 | 352.5
C-O: COCOC(=O)[CH]c1ccccc1 + [OH] (hydroxyl radical) | 339.9
C-C: COCO[C]=O + O[CH]c1ccccc1 | 326.3
C-H: COCOC(=O)[C](O)c1ccccc1 + [H] (hydrogen atom) | 323.8

**CS(=O)(=O)C(O)C(=O)OCC(N)=O**

N-H: CS(=O)(=O)C(O)C(=O)OCC([NH])=O + [H] (hydrogen atom) | 489.3
C-H: [CH2]S(=O)(=O)C(O)C(=O)OCC(N)=O + [H] (hydrogen atom) | 439.6
C-O: CS(=O)(=O)C(O)[C]=O + NC(=O)C[O] | 434.7
C-N: CS(=O)(=O)C(O)C(=O)OC[C]=O + [NH2] (amino radical) | 434.6
C-H: CS(=O)(=O)C(O)C(=O)O[CH]C(N)=O + [H] (hydrogen atom) | 401.6
C-O: CS(=O)(=O)[CH]C(=O)OCC(N)=O + [OH] (hydroxyl radical) | 398.8
C-O: CS(=O)(=O)C(O)C([O])=O + [CH2]C(N)=O | 388.5
C-H: CS(=O)(=O)[C](O)C(=O)OCC(N)=O + [H] (hydrogen atom) | 379.5
C-C: [CH2]OC(=O)C(O)S(C)(=O)=O + N[C]=O | 377.0
C-C: CS(=O)(=O)[CH]O + NC(=O)CO[C]=O | 367.9
C-S: [CH3] (methyl radical) + NC(=O)COC(=O)C(O)[S](=O)=O | 302.7
C-S: C[S](=O)=O + NC(=O)COC(=O)[CH]O | 235.9